## Conformers (computed, isolated molecules, atoms numbered as in the SMILES, hydrogens last, ±0.004 eV)

### C[C@@H]1C[C@](NC(=O)c2nn[nH]n2)(S(N)(=O)=O)OCC[C@@H]1C(=O)O

conformer: shape, relative energy (eV)
1: C3-C4-N5-C6 -171°; C4-N5-C6-O7 -10°; N5-C6-C8-N9 0°; C3-C4-S13-N14 -154°; C4-S13-N14-H32 -55°; hydrogen bond N14-H···O7 2.00 Å, 0.000
2: C3-C4-N5-C6 -174°; C4-N5-C6-O7 -7°; N5-C6-C8-N9 -1°; C3-C4-S13-N14 -156°; C4-S13-N14-H32 -53°; hydrogen bond N14-H···O7 1.97 Å, 0.032
3: C3-C4-N5-C6 -35°; C4-N5-C6-O7 18°; N5-C6-C8-N9 5°; C3-C4-S13-N14 -175°; C4-S13-N14-H32 -136°, 0.122
4: C3-C4-N5-C6 -60°; C4-N5-C6-O7 7°; N5-C6-C8-N9 -177°; C3-C4-S13-N14 43°; C4-S13-N14-H32 -78°; hydrogen bond N14-H···O7 2.06 Å, 0.133
5: C3-C4-N5-C6 -170°; C4-N5-C6-O7 -1°; N5-C6-C8-N9 -2°; C3-C4-S13-N14 -151°; C4-S13-N14-H32 -75°; hydrogen bond N14-H···O7 2.05 Å, 0.164

### C[C@@H]1C[C@](NC(=O)c2nn[nH]n2)(S(N)(=O)=O)OCC[C@H]1C(=O)O

1: C3-C4-N5-C6 -174°; C4-N5-C6-O7 -3°; N5-C6-C8-N9 -3°; C3-C4-S13-N14 -158°; C4-S13-N14-H32 71°; hydrogen bond N14-H···O7 1.96 Å, 0.000
2: C3-C4-N5-C6 -64°; C4-N5-C6-O7 8°; N5-C6-C8-N9 -177°; C3-C4-S13-N14 40°; C4-S13-N14-H32 53°; hydrogen bond N14-H···O7 2.03 Å, 0.019
3: C3-C4-N5-C6 -175°; C4-N5-C6-O7 -3°; N5-C6-C8-N9 175°; C3-C4-S13-N14 -158°; C4-S13-N14-H32 71°; hydrogen bond N14-H···O7 1.97 Å, 0.069
4: C3-C4-N5-C6 -24°; C4-N5-C6-O7 7°; N5-C6-C8-N9 -178°; C3-C4-S13-N14 178°; C4-S13-N14-H32 -128°, 0.080
5: C3-C4-N5-C6 -176°; C4-N5-C6-O7 -3°; N5-C6-C8-N9 174°; C3-C4-S13-N14 -157°; C4-S13-N14-H32 72°; hydrogen bond N14-H···O7 1.96 Å, 0.127

### C[C@@H]1C[C@@H](N[C@@H](NO)c2ccon2)C[C@@H]1/C=N/OCO

1: C3-C4-N5-C6 -70°; C4-N5-C6-N7 68°; N5-C6-N7-O8 51°; C6-N7-O8-H31 98°; N5-C6-C9-C10 50°, 0.000
2: C3-C4-N5-C6 -177°; C4-N5-C6-N7 82°; N5-C6-N7-O8 -177°; C6-N7-O8-H31 124°; N5-C6-C9-C10 -152°; hydrogen bond N5-H···N13 2.19 Å, 0.012
3: C3-C4-N5-C6 -164°; C4-N5-C6-N7 64°; N5-C6-N7-O8 -171°; C6-N7-O8-H31 -66°; N5-C6-C9-C10 51°; hydrogen bond O8-H···N13 2.12 Å, 0.016
4: C3-C4-N5-C6 -168°; C4-N5-C6-N7 62°; N5-C6-N7-O8 -173°; C6-N7-O8-H31 125°; N5-C6-C9-C10 92°, 0.029
5: C3-C4-N5-C6 -152°; C4-N5-C6-N7 -53°; N5-C6-N7-O8 -78°; C6-N7-O8-H31 132°; N5-C6-C9-C10 28°, 0.040

### C[C@@H]1C[C@@H](N[C@H](NO)c2ccon2)C[C@H]1/C=N/OCO

1: C3-C4-N5-C6 -69°; C4-N5-C6-N7 -158°; N5-C6-N7-O8 -60°; C6-N7-O8-H31 -127°; N5-C6-C9-C10 51°; hydrogen bond N5-H···N17 2.19 Å; hydrogen bond O20-H···O8 1.93 Å, 0.000
2: C3-C4-N5-C6 -69°; C4-N5-C6-N7 -93°; N5-C6-N7-O8 -50°; C6-N7-O8-H31 40°; N5-C6-C9-C10 152°; hydrogen bond N5-H···N13 2.20 Å; hydrogen bond O8-H···N5 2.10 Å, 0.049
3: C3-C4-N5-C6 -172°; C4-N5-C6-N7 -96°; N5-C6-N7-O8 -50°; C6-N7-O8-H31 40°; N5-C6-C9-C10 154°; hydrogen bond N5-H···N13 2.18 Å; hydrogen bond O8-H···N5 2.11 Å, 0.069
4: C3-C4-N5-C6 -70°; C4-N5-C6-N7 -91°; N5-C6-N7-O8 -50°; C6-N7-O8-H31 39°; N5-C6-C9-C10 149°; hydrogen bond N5-H···N13 2.22 Å; hydrogen bond O8-H···N5 2.09 Å, 0.105
5: C3-C4-N5-C6 176°; C4-N5-C6-N7 -177°; N5-C6-N7-O8 70°; C6-N7-O8-H31 -128°; N5-C6-C9-C10 53°, 0.177

### C[C@@H]1C[C@H](N[C@@H](NO)c2ccon2)C[C@H]1/C=N\OCO

1: C3-C4-N5-C6 177°; C4-N5-C6-N7 174°; N5-C6-N7-O8 -70°; C6-N7-O8-H31 128°; N5-C6-C9-C10 -64°; hydrogen bond O20-H···N13 2.03 Å, 0.000
2: C3-C4-N5-C6 68°; C4-N5-C6-N7 58°; N5-C6-N7-O8 64°; C6-N7-O8-H31 -127°; N5-C6-C9-C10 18°, 0.131
3: C3-C4-N5-C6 150°; C4-N5-C6-N7 55°; N5-C6-N7-O8 -95°; C6-N7-O8-H31 105°; N5-C6-C9-C10 32°; hydrogen bond N7-H···N13 2.20 Å; hydrogen bond O8-H···O18 2.21 Å, 0.131
4: C3-C4-N5-C6 69°; C4-N5-C6-N7 61°; N5-C6-N7-O8 -173°; C6-N7-O8-H31 126°; N5-C6-C9-C10 89°, 0.140
5: C3-C4-N5-C6 -174°; C4-N5-C6-N7 -177°; N5-C6-N7-O8 -59°; C6-N7-O8-H31 -126°; N5-C6-C9-C10 139°, 0.188

### C[C@@H]1C[C@@H](NCO)N(C(=O)O)[C@@H](C(=O)CBr)CN1

1: C3-C4-N5-C6 -169°; C4-N5-C6-O7 -93°; N5-C6-O7-H29 -64°; C4-N8-C9-O10 163°; N8-C9-O11-H30 -12°; hydrogen bond O11-H···N5 1.79 Å, 0.000
2: C3-C4-N5-C6 -159°; C4-N5-C6-O7 -94°; N5-C6-O7-H29 97°; C4-N8-C9-O10 157°; N8-C9-O11-H30 -8°; hydrogen bond O11-H···N5 1.77 Å, 0.093
3: C3-C4-N5-C6 -147°; C4-N5-C6-O7 -152°; N5-C6-O7-H29 72°; C4-N8-C9-O10 -5°; N8-C9-O11-H30 180°; hydrogen bond O7-H···O14 2.15 Å, 0.094
4: C3-C4-N5-C6 -116°; C4-N5-C6-O7 -175°; N5-C6-O7-H29 50°; C4-N8-C9-O10 -167°; N8-C9-O11-H30 178°, 0.175
5: C3-C4-N5-C6 -53°; C4-N5-C6-O7 -56°; N5-C6-O7-H29 177°; C4-N8-C9-O10 169°; N8-C9-O11-H30 -178°, 0.175